## Interaction energies, calculated (isolated molecules, molecules kept rigid in the shapes that they have in contact, zero with the same shapes far apart, ±0.4 kJ/mol)

### hydrogen sulfide (S) and fluorine (FF), S···F

distance (Å),interaction energy (kJ/mol)
2.68,-1.1
2.88,-3.9
3.08,-4.5
3.28,-4.2
3.48,-3.6
3.78,-2.6
4.08,-1.8
4.58,-1.0
5.08,-0.5
6.08,-0.2
7.08,0.0
9.08,0.0

### C=C=CCC=O and trimethylamine (CN(C)C), C···N

distance (Å),interaction energy (kJ/mol)
2.36,-15.1
2.56,-25.9
2.76,-28.5
2.96,-26.9
3.16,-23.7
3.46,-18.3
3.76,-13.6
4.26,-8.0
4.76,-4.8
5.76,-1.7
6.76,-0.8
8.76,-0.3

### methylammonium (C[NH3+]) and hydrogen ([H][H]), N···H

distance (Å),interaction energy (kJ/mol)
2.65,-2.9
2.85,-8.4
3.05,-9.6
3.25,-9.0
3.45,-7.7
3.75,-5.8
4.05,-4.3
4.55,-2.7
5.05,-1.8
6.05,-1.0
7.05,-0.5
9.05,-0.2

### ammonia (N) and ammonia (N), H···N

distance (Å),interaction energy (kJ/mol)
1.90,-4.8
2.10,-11.7
2.30,-13.2
2.50,-12.4
2.70,-10.8
3.00,-8.2
3.30,-6.1
3.80,-3.7
4.30,-2.3
5.30,-1.0
6.30,-0.5
8.30,-0.2

### CC[SiH2]OC and benzonitrile (N#Cc1ccccc1), Si···C

distance (Å),interaction energy (kJ/mol)
3.40,-12.2
3.60,-21.1
3.80,-23.2
4.00,-22.0
4.20,-19.4
4.50,-15.1
4.80,-11.3
5.30,-6.9
5.80,-4.3
6.80,-1.9
7.80,-1.0
9.80,-0.3

### CC(=O)CBr and phenol (Oc1ccccc1), Br···O

distance (Å),interaction energy (kJ/mol)
3.06,-16.0
3.26,-26.0
3.46,-28.4
3.66,-26.9
3.86,-24.0
4.16,-18.9
4.46,-14.5
4.96,-9.1
5.46,-5.7
6.46,-2.4
7.46,-1.1
9.46,-0.3